# Weakest bonds of unstable molecules, calculated (gas phase, 298.15 K, ±3 kJ/mol)

molecule: weakest bond | bond dissociation enthalpy (kJ/mol)
O=[N+]([O-])N1CCOC(c2ccccc2)C1: N-N | 199